Enthalpies of isomers, calculated (isolated molecules, 298.15 K, ±1.1 kJ/mol):

**C21H32O3**

isomer: relative enthalpy (kJ/mol)
- Oc1ccccc1CO[C@H](O)[C@H]1CCCC[C@@H]2CCCCCC[C@H]21: 0
- Oc1ccccc1CO[C@H](O)[C@H]1CCCC[C@@H]2CCCCCC[C@@H]21: 2
- Oc1ccccc1CO[C@H](O)[C@H]1CCCC[C@H]2CCCCCC[C@H]21: 3
- Oc1ccccc1CO[C@H](O)[C@H]1CCCC[C@H]2CCCCCC[C@@H]21: 10

**C2H5ClN2O2**

- NN[C@]1(O)O[C@@H]1Cl: 0
- NN[C@]1(O)O[C@H]1Cl: 3